Enthalpies of isomers, calculated (gas phase, 298.15 K)

C11H10F3NO2 (±1.1 kJ/mol)

isomer	relative enthalpy (kJ/mol)
O=C(O)CC/N=C/c1ccc(C(F)(F)F)cc1	0.0
O=C(O)CC/N=C\c1ccc(C(F)(F)F)cc1	26.2

C8H8FNO2 (±2 kJ/mol)

isomer	relative enthalpy (kJ/mol)
O=[N+]([O-])CCc1cccc(F)c1	281.1
O=C(O)CNc1ccc(F)cc1	0.0
O=N[C@@H](CO)c1ccc(F)cc1	275.4
O=[N+]([O-])Cc1cccc(CF)c1	296.9

C13H10N4O2 (±3 kJ/mol)

isomer	relative enthalpy (kJ/mol)
C#Cc1nnc(C(=C\OC)/C=N/c2cccnc2)o1	330.5
Nc1cncc(NC(=O)c2ccc3oncc3c2)c1	0.0
C=CN(C(=O)c1ccncn1)c1cnccc1C=O	31.0
O=C(c1ccc2ccccc2c1)n1nnc(CO)n1	41.3
O=C(Nc1ccc2ccnnc2c1)Nc1ccco1	11.7

C15H26F4O2Si (±1.3 kJ/mol)

isomer	relative enthalpy (kJ/mol)
C[Si](C)(C)[C@@]12C[C@H](OC(F)(F)F)CC[C@@H]1CC[C@@H](F)CCO2	0.0
C[Si](C)(C)[C@@]12C[C@@H](OC(F)(F)F)CC[C@@H]1CC[C@@H](F)CCO2	2.4
C[Si](C)(C)[C@@]12C[C@@H](OC(F)(F)F)CC[C@@H]1CC[C@H](F)CCO2	5.4
C[Si](C)(C)[C@@]12C[C@@H](OC(F)(F)F)CC[C@H]1CC[C@@H](F)CCO2	4.5

C4H6Si (±0.6 kJ/mol)

isomer	relative enthalpy (kJ/mol)
C#C/C=C/[SiH3]	0.0
C#C/C=C\[SiH3]	2.1

C6H12FNOSi (±1.9 kJ/mol)

isomer	relative enthalpy (kJ/mol)
C[Si](C)(C)C[C@@](O)(F)C#N	0.0
C[Si](C)(C)/C=N\C(=O)CF	63.1

C11H11N (±0.9 kJ/mol)

isomer	relative enthalpy (kJ/mol)
C#CC/C=C/C=C/C=C/CC#N	0.0
C#CC/C=C/C=C\C=C\CC#N	4.4
C#CC/C=C/C=C\C=C/CC#N	14.5
C#CC/C=C/C=C/C=C\CC#N	8.3

C11H17NO2 (±1 kJ/mol)

isomer	relative enthalpy (kJ/mol)
C=C[C@H](C[C@H](C=C)C1CCC1)[N+](=O)[O-]	0.0
C=C[C@@H](C[C@H](C=C)[N+](=O)[O-])C1CCC1	6.1